Geometry, calculated (gas phase, Å, at the energy minimum)

21
C10H7NO2S
S -4.302 1.366 0.050
C 0.193 1.197 0.004
H -4.474 0.040 0.050
O 1.203 -3.689 -0.016
H 3.257 -0.293 -0.036
C -0.614 0.037 0.009
C 1.602 1.067 -0.012
O 3.254 -2.794 -0.063
H -2.368 3.429 0.035
C 0.001 -1.234 -0.002
H -0.626 -2.111 0.001
C 2.058 -2.648 -0.035
C -0.466 2.452 0.013
H 0.117 3.363 0.007
C 2.184 -0.172 -0.023
C -1.829 2.493 0.028
H 1.752 -4.482 -0.032
C -2.546 1.263 0.033
N -1.980 0.084 0.024
H 2.211 1.961 -0.016
C 1.374 -1.331 -0.018
SMILES: O=C(O)c1ccc2ccc(S)nc2c1

22
C10H6N2O4
C 0.487 0.927 -0.382
O 3.598 -2.974 -0.236
N -3.598 1.071 0.738
H 0.244 3.014 -0.879
O -4.117 0.049 1.157
C -0.155 -0.234 0.115
H -2.152 3.083 -0.219
C 2.444 -2.802 0.048
H 0.783 -3.359 0.670
H 3.533 -0.513 -0.873
H -2.013 -1.056 0.869
O 1.655 -3.764 0.526
C -1.570 2.180 -0.138
C -0.250 2.131 -0.498
O -4.165 2.146 0.611
C 1.763 -1.468 -0.109
N 0.499 -1.421 0.244
C -1.517 -0.177 0.488
C 2.495 -0.370 -0.612
H 2.364 1.700 -1.128
C -2.179 1.010 0.353
C 1.851 0.827 -0.747
SMILES: O=C(O)c1ccc2ccc([N+](=O)[O-])cc2n1

20
C10H7NO2
H 0.479 -1.949 1.088
N 0.653 -1.572 -1.454
H 0.007 -1.693 4.405
C -0.550 1.299 1.320
C 0.361 0.028 -3.232
C 0.255 -0.608 -0.575
H -0.782 2.643 -0.319
C -0.039 1.002 -2.360
H -0.854 2.004 2.080
C -0.192 -0.011 1.722
O 0.085 -1.601 3.448
H -0.306 1.992 -2.705
C 0.697 -1.249 -2.725
C -0.104 0.701 -0.980
C 0.202 -0.947 0.797
C -0.259 -0.328 3.169
O -0.585 0.456 4.025
H 1.015 -2.028 -3.406
H 0.424 0.214 -4.294
C -0.507 1.646 -0.002
SMILES: O=C(O)c1ccc2cccnc2c1

19
C10H6BrNO
C -1.157 0.311 1.826
C -0.398 -0.323 -0.406
C 2.674 0.097 -2.291
O 3.794 0.545 -2.232
C 1.698 0.185 -1.169
C -2.608 -0.894 0.337
C -2.371 -0.275 1.585
H 1.353 1.368 1.984
H -0.963 0.788 2.778
Br -4.290 -1.693 0.042
H 3.045 1.255 0.127
H 2.286 -0.415 -3.185
H -1.833 -1.397 -1.600
C -0.141 0.301 0.841
C -1.657 -0.925 -0.645
C 1.131 0.886 1.041
C 2.057 0.830 0.037
H -3.149 -0.271 2.333
N 0.529 -0.373 -1.401
SMILES: O=Cc1ccc2ccc(Br)cc2n1

22
C11H7NO3
O 4.282 -0.516 -2.161
H -0.523 0.197 3.455
H -2.600 0.187 -1.730
C -2.556 0.274 0.406
C -1.704 0.237 1.529
C -2.291 0.357 2.911
C 0.069 -0.098 -2.203
C 2.189 -0.267 -1.067
N -0.398 0.102 1.469
H -0.525 -0.075 -3.107
H 2.153 -0.175 1.075
C 3.659 -0.419 -1.130
H -3.618 0.387 0.562
O -1.387 0.305 3.890
C 1.579 -0.155 0.158
O -3.468 0.487 3.107
H 1.947 -0.328 -3.204
C 1.427 -0.237 -2.262
C -0.590 0.020 -0.952
C 0.176 -0.008 0.240
H 4.169 -0.439 -0.151
C -1.992 0.164 -0.835
SMILES: O=Cc1ccc2ccc(C(=O)O)nc2c1